Conformers, computed (gas phase, atoms numbered as in the SMILES, hydrogens last, from a machine-learned potential, ±0.4 kJ/mol)

C=C[C@H](C#N)[S@](C)=O:

conformer: shape | energy above the lowest (kJ/mol)
1: C1-C2-C3-C4 0°; C2-C3-S6-C7 63° | 0.0
2: C1-C2-C3-C4 -160°; C2-C3-S6-C7 57° | 4.2
3: C1-C2-C3-C4 11°; C2-C3-S6-C7 178° | 8.4
4: C1-C2-C3-C4 22°; C2-C3-S6-C7 -58° | 13.5

C=C[C@H](C#N)[S@@](C)=O:

1: C1-C2-C3-C4 1°; C2-C3-S6-C7 -172° | 0.0
2: C1-C2-C3-C4 7°; C2-C3-S6-C7 77° | 1.6
3: C1-C2-C3-C4 -149°; C2-C3-S6-C7 -177° | 3.6
4: C1-C2-C3-C4 -152°; C2-C3-S6-C7 68° | 6.0
5: C1-C2-C3-C4 -124°; C2-C3-S6-C7 -68° | 10.5

C=C[C@H](C(=C)C)[S@](C)=O:

1: C1-C2-C3-C4 -154°; C2-C3-C4-C5 -27°; C2-C3-S7-C8 50° | 0.0
2: C1-C2-C3-C4 -125°; C2-C3-C4-C5 -33°; C2-C3-S7-C8 -69° | 0.2
3: C1-C2-C3-C4 -127°; C2-C3-C4-C5 -57°; C2-C3-S7-C8 176° | 2.4
4: C1-C2-C3-C4 -18°; C2-C3-C4-C5 -37°; C2-C3-S7-C8 58° | 3.5
5: C1-C2-C3-C4 4°; C2-C3-C4-C5 -66°; C2-C3-S7-C8 -176° | 6.0

C=C[C@H](C(=C)C)[S@@](C)=O:

1: C1-C2-C3-C4 -117°; C2-C3-C4-C5 136°; C2-C3-S7-C8 -62° | 0.0
2: C1-C2-C3-C4 -150°; C2-C3-C4-C5 -29°; C2-C3-S7-C8 64° | 1.4
3: C1-C2-C3-C4 2°; C2-C3-C4-C5 -70°; C2-C3-S7-C8 -167° | 2.1
4: C1-C2-C3-C4 -121°; C2-C3-C4-C5 -62°; C2-C3-S7-C8 -64° | 3.7
5: C1-C2-C3-C4 -141°; C2-C3-C4-C5 164°; C2-C3-S7-C8 73° | 5.7

C=C[C@H](C(=O)OC)[S@@](C)=O:

1: C1-C2-C3-C4 -153°; C2-C3-C4-O5 -40°; C3-C4-O6-C7 174°; C2-C3-S8-C9 55° | 0.0
2: C1-C2-C3-C4 12°; C2-C3-C4-O5 -50°; C3-C4-O6-C7 175°; C2-C3-S8-C9 65° | 6.2
3: C1-C2-C3-C4 -141°; C2-C3-C4-O5 129°; C3-C4-O6-C7 -179°; C2-C3-S8-C9 178° | 7.7
4: C1-C2-C3-C4 -128°; C2-C3-C4-O5 -7°; C3-C4-O6-C7 178°; C2-C3-S8-C9 -61° | 9.3
5: C1-C2-C3-C4 -122°; C2-C3-C4-O5 164°; C3-C4-O6-C7 -177°; C2-C3-S8-C9 -61° | 9.6

C=C[C@H](C1CCC1)[S@](C)=O:

1: C1-C2-C3-C4 -121°; C2-C3-C4-C5 64°; C2-C3-S8-C9 -69° | 0.0
2: C1-C2-C3-C4 1°; C2-C3-C4-C5 177°; C2-C3-S8-C9 61° | 1.5
3: C1-C2-C3-C4 -152°; C2-C3-C4-C5 71°; C2-C3-S8-C9 51° | 3.6
4: C1-C2-C3-C4 31°; C2-C3-C4-C5 62°; C2-C3-S8-C9 -59° | 3.6
5: C1-C2-C3-C4 -119°; C2-C3-C4-C5 54°; C2-C3-S8-C9 -70° | 4.0